# Reaction enthalpies from bond strengths (computed, gas phase, 298.15 K, bond dissociation enthalpies in kJ/mol, ±2 kJ/mol)

CC(C)CC=CC(=O)CS(C)(=O)=O + O -> CC(C)CO + C=CC(=O)CS(C)(=O)=O; broken C-C in CC(C)CC=CC(=O)CS(C)(=O)=O 434, O-H in O 496; formed C-O in CC(C)CO 395, C-H in C=CC(=O)CS(C)(=O)=O 464; ΔH 930 - 859 = 71 kJ/mol

CC=CC(=O)CC(N)=O + O -> NC(=O)CC(=O)O + C=CC; broken C-C in CC=CC(=O)CC(N)=O 413, O-H in O 496; formed C-O in NC(=O)CC(=O)O 461, C-H in C=CC 465; ΔH 909 - 926 = -17 kJ/mol